Torsional profiles, calculated (isolated molecules, the rest relaxed at each angle, atoms numbered as in the SMILES, hydrogens last, from a machine-learned potential, ±0.1 kcal/mol)

**O[C@@H](Cl)C(F)F**

O1-C2-C4-F5 angle (degrees): torsional energy (kcal/mol)
0: 3.8
60: 1.7
120: 6.0
180: 0.6
240: 6.9
300: 0.3

**CC(=O)CC=S**

C2-C4-C5-S6 angle (degrees): torsional energy (kcal/mol)
0: 1.1
60: 2.8
120: 0.1
180: 0.8
240: 0.1
300: 2.8

**O=CCO**

O1-C2-C3-O4 angle (degrees): torsional energy (kcal/mol)
0: 0.0
60: 4.9
120: 4.3
180: 3.8
240: 4.3
300: 4.9